Computed electron affinities of radicals (isolated molecules, 298.15 K, ±0.5 kcal/mol)

{"radical": "COc1noc([S])n1", "anion": "COc1noc([S-])n1", "electron_affinity_kcal_per_mol": 77.9}